## Bond dissociation enthalpies, computed (isolated molecules, 298.15 K, from a machine-learned potential, ±1.9 kJ/mol)

### O=Cc1ncc[nH]1

bond	radicals formed	bond dissociation enthalpy (kJ/mol)
C-C	formyl radical, [CH]=O + [c]1ncc[nH]1	443
C-H	O=[C]c1ncc[nH]1 + hydrogen atom, [H]	394
C-H	O=Cc1n[c]c[nH]1 + hydrogen atom, [H]	492
C-H	O=Cc1nc[c][nH]1 + hydrogen atom, [H]	504
N-H	O=CC1=NC=C[N]1 + hydrogen atom, [H]	427

### OCc1c[nH]c(S)n1

bond	radicals formed	bond dissociation enthalpy (kJ/mol)
C-O	hydroxyl radical, [OH] + [CH2]c1c[nH]c(S)n1	346
C-C	[CH2]O + Sc1n[c]c[nH]1	446
C-S	OCc1c[nH][c]n1 + sulfanyl radical, [SH]	383
O-H	[O]Cc1c[nH]c(S)n1 + hydrogen atom, [H]	442
C-H	O[CH]c1c[nH]c(S)n1 + hydrogen atom, [H]	347
C-H	OCc1[c][nH]c(S)n1 + hydrogen atom, [H]	504
N-H	OCC1=C[N]C(S)=N1 + hydrogen atom, [H]	358
S-H	OCc1c[nH]c([S])n1 + hydrogen atom, [H]	316

### OCc1nc(F)c[nH]1

bond	radicals formed	bond dissociation enthalpy (kJ/mol)
C-O	hydroxyl radical, [OH] + [CH2]c1nc(F)c[nH]1	339
C-C	[CH2]O + Fc1c[nH][c]n1	449
C-F	OCc1n[c]c[nH]1 + fluorine atom, [F]	543
O-H	[O]Cc1nc(F)c[nH]1 + hydrogen atom, [H]	439
C-H	O[CH]c1nc(F)c[nH]1 + hydrogen atom, [H]	351
C-H	OCc1nc(F)[c][nH]1 + hydrogen atom, [H]	513
N-H	OCC1=NC(F)=C[N]1 + hydrogen atom, [H]	377